Acidities, computed (isolated molecules, 298.15 K, ±0.6 kcal/mol):

CC(C)c1cccc(C=CCN)c1

| ion formed | atom | deprotonation enthalpy (kcal/mol) |
| --- | --- | --- |
| CC(C)c1cccc(C=CC[NH-])c1 | N | 387.5 |

CC(C)c1cccc(C=CCO)c1

| ion formed | atom | deprotonation enthalpy (kcal/mol) |
| --- | --- | --- |
| CC(C)c1cccc(C=CC[O-])c1 | O | 368.1 |

CC=Cc1cccc(C(=O)O)c1

| ion formed | atom | deprotonation enthalpy (kcal/mol) |
| --- | --- | --- |
| CC=Cc1cccc(C(=O)[O-])c1 | O | 339.6 |

CC=Cc1cccc(OC(C)=O)c1

| ion formed | atom | deprotonation enthalpy (kcal/mol) |
| --- | --- | --- |
| [CH2-]C(=O)Oc1cccc(C=CC)c1 | C | 361.8 |